Conformers, calculated (gas phase, atoms numbered as in the SMILES, hydrogens last, machine-learned potential, ±0.4 kJ/mol)

CS(=O)(=O)[C@]1(B(O)O)C[C@H]2C[C@H](F)CN[C@@]2(N)CCC[C@H]1N

conformer	shape	ΔE (kJ/mol)
1	C1-S2-C5-B6 -55°; S2-C5-B6-O7 145°; C5-B6-O7-H26 176°; C5-B6-O8-H27 5°; N15-C16-N17-H37 44°; C9 on C10 axial; F13 on C12 equatorial; N17 on C16 axial; C18 on C16 equatorial; hydrogen bond O8-H···O3 1.92 Å	0.00
2	C1-S2-C5-B6 -54°; S2-C5-B6-O7 -39°; C5-B6-O7-H26 4°; C5-B6-O8-H27 175°; N15-C16-N17-H37 60°; C9 on C10 axial; F13 on C12 equatorial; N17 on C16 axial; C18 on C16 equatorial; hydrogen bond O7-H···O3 1.93 Å	2.97
3	C1-S2-C5-B6 -164°; S2-C5-B6-O7 16°; C5-B6-O7-H26 8°; C5-B6-O8-H27 -178°; N15-C16-N17-H37 64°; C9 on C10 axial; F13 on C12 equatorial; N17 on C16 axial; C18 on C16 equatorial; hydrogen bond O7-H···O4 1.91 Å; hydrogen bond N22-H···O4 2.15 Å	11.29
4	C1-S2-C5-B6 -164°; S2-C5-B6-O7 -154°; C5-B6-O7-H26 -178°; C5-B6-O8-H27 -4°; N15-C16-N17-H37 174°; C9 on C10 axial; F13 on C12 equatorial; N17 on C16 axial; C18 on C16 equatorial; hydrogen bond O8-H···O3 1.85 Å; hydrogen bond N22-H···O3 2.15 Å	14.65
5	C1-S2-C5-B6 56°; S2-C5-B6-O7 -135°; C5-B6-O7-H26 2°; C5-B6-O8-H27 -10°; N15-C16-N17-H37 -170°; C9 on C10 axial; F13 on C12 equatorial; N17 on C16 axial; C18 on C16 equatorial; hydrogen bond O8-H···O4 1.93 Å	27.35

CS(=O)(=O)[C@]1(B(O)O)C[C@H]2C[C@H](F)CN[C@@]2(N)CCC[C@@H]1N

conformer	shape	ΔE (kJ/mol)
1	C1-S2-C5-B6 54°; S2-C5-B6-O7 103°; C5-B6-O7-H26 -8°; C5-B6-O8-H27 -180°; N15-C16-N17-H37 -62°; hydrogen bond O7-H···N22 1.72 Å; hydrogen bond N22-H···O3 2.10 Å	0.00
2	C1-S2-C5-B6 82°; S2-C5-B6-O7 -71°; C5-B6-O7-H26 175°; C5-B6-O8-H27 -178°; N15-C16-N17-H37 -58°; C9 on C10 equatorial; F13 on C12 axial; N17 on C16 equatorial; C18 on C16 axial; hydrogen bond N22-H···O8 2.25 Å	45.84
3	C1-S2-C5-B6 82°; S2-C5-B6-O7 -71°; C5-B6-O7-H26 175°; C5-B6-O8-H27 -177°; N15-C16-N17-H37 75°; C9 on C10 equatorial; F13 on C12 axial; N17 on C16 equatorial; C18 on C16 axial; hydrogen bond N22-H···O8 2.25 Å	46.08
4	C1-S2-C5-B6 -41°; S2-C5-B6-O7 -42°; C5-B6-O7-H26 -175°; C5-B6-O8-H27 174°; N15-C16-N17-H37 -54°	55.38

O=C(OCC(F)(F)F)c1cccc(CO)c1

conformer	shape	ΔE (kJ/mol)
1	O1-C2-O3-C4 -1°; C2-O3-C4-C5 -178°; O3-C4-C5-F6 179°; O1-C2-C9-C10 177°; C12-C13-C14-O15 -46°	0.00
2	O1-C2-O3-C4 1°; C2-O3-C4-C5 -177°; O3-C4-C5-F6 -60°; O1-C2-C9-C10 1°; C12-C13-C14-O15 142°	1.36
3	O1-C2-O3-C4 -3°; C2-O3-C4-C5 -106°; O3-C4-C5-F6 -61°; O1-C2-C9-C10 179°; C12-C13-C14-O15 49°	1.48
4	O1-C2-O3-C4 0°; C2-O3-C4-C5 179°; O3-C4-C5-F6 -61°; O1-C2-C9-C10 -1°; C12-C13-C14-O15 -3°	2.28
5	O1-C2-O3-C4 0°; C2-O3-C4-C5 -180°; O3-C4-C5-F6 -61°; O1-C2-C9-C10 -180°; C12-C13-C14-O15 29°	2.74

C[C@H]1CC[C@H](N(C)c2cccnn2)[C@@H](OC(F)(F)F)C1

conformer	shape	ΔE (kJ/mol)
1	C4-C5-N6-C7 130°; C5-N6-C8-C9 -174°; C5-C14-O15-C16 -130°; C14-O15-C16-F17 -56°; C1 on C2 equatorial; N6 on C5 equatorial; O15 on C14 equatorial	0.00
2	C4-C5-N6-C7 -63°; C5-N6-C8-C9 172°; C5-C14-O15-C16 -136°; C14-O15-C16-F17 -56°; C1 on C2 equatorial; N6 on C5 equatorial; O15 on C14 equatorial	2.76
3	C4-C5-N6-C7 -44°; C5-N6-C8-C9 26°; C5-C14-O15-C16 -128°; C14-O15-C16-F17 61°; C1 on C2 equatorial; N6 on C5 equatorial; O15 on C14 equatorial	4.99

C[C@H]1CC[C@@H](N(C)c2cccnn2)[C@@H](OC(F)(F)F)C1

conformer	shape	ΔE (kJ/mol)
1	C4-C5-N6-C7 44°; C5-N6-C8-C9 -177°; C5-C14-O15-C16 -127°; C14-O15-C16-F17 -177°	0.00
2	C4-C5-N6-C7 34°; C5-N6-C8-C9 -29°; C5-C14-O15-C16 -126°; C14-O15-C16-F17 63°; C1 on C2 equatorial; N6 on C5 axial; O15 on C14 equatorial	2.17
3	C4-C5-N6-C7 163°; C5-N6-C8-C9 162°; C5-C14-O15-C16 -112°; C14-O15-C16-F17 59°; C1 on C2 equatorial; N6 on C5 axial; O15 on C14 equatorial	4.42
4	C4-C5-N6-C7 -47°; C5-N6-C8-C9 -134°; C5-C14-O15-C16 -105°; C14-O15-C16-F17 176°; C1 on C2 equatorial; N6 on C5 axial; O15 on C14 equatorial	8.66

COC(=O)C[C@H](C#N)c1ccc(C#N)cc1

conformer	shape	ΔE (kJ/mol)
1	C1-O2-C3-O4 1°; O2-C3-C5-C6 -153°; C3-C5-C6-C7 -168°; C5-C6-C9-C10 -96°	0.00
2	C1-O2-C3-O4 0°; O2-C3-C5-C6 155°; C3-C5-C6-C7 -68°; C5-C6-C9-C10 -82°	4.13
3	C1-O2-C3-O4 1°; O2-C3-C5-C6 51°; C3-C5-C6-C7 -179°; C5-C6-C9-C10 77°	6.43
4	C1-O2-C3-O4 -1°; O2-C3-C5-C6 171°; C3-C5-C6-C7 64°; C5-C6-C9-C10 -74°	7.68
5	C1-O2-C3-O4 -2°; O2-C3-C5-C6 -34°; C3-C5-C6-C7 -58°; C5-C6-C9-C10 -84°	8.26